Distorted molecules: calculated positions (nm) and forces (kJ/mol/nm, ±9); atoms in the order of the SMILES, hydrogens last

CC#Cc1ccc([C@H]2CO2)[nH]1

Energy above the relaxed shape: 677.9 kJ/mol

20
positions, forces
C 0.1985 0.3552 -0.1728 -226 2943 210
C 0.1359 0.2522 -0.0916 11869 19555 -17047
C 0.0947 0.1794 -0.0305 -12395 -20075 17577
C 0.0234 0.0858 0.0544 266 -5018 -3439
C -0.0088 0.0655 0.1812 -936 329 3272
C -0.0648 -0.0696 0.2275 1866 1637 -3777
C -0.0398 -0.1330 0.0973 -4143 -3116 5131
C -0.0922 -0.2657 0.0574 -3773 -1133 6139
C -0.1987 -0.2961 -0.0662 1267 3210 2459
O -0.0569 -0.2978 -0.0573 2277 -4229 -7655
N -0.0014 -0.0612 0.0003 2954 6226 -4099
H 0.2288 0.3432 -0.2736 -1168 -1272 -1526
H 0.3019 0.3809 -0.1517 115 76 1658
H 0.1405 0.4564 -0.1725 869 -1822 189
H 0.0215 0.1545 0.2298 -465 520 1874
H -0.1235 -0.1077 0.3194 1446 850 -1850
H -0.1057 -0.3625 0.1337 659 2754 -1212
H -0.2358 -0.2067 -0.1085 -15 852 -460
H -0.2753 -0.3663 -0.0511 296 -1999 85
H 0.0241 -0.0814 -0.1016 -765 -284 2473

Bond to hydrogen, length, relaxed length, force on H away from its neighbour:
C1–H12 0.1059 0.1089 1262
C1–H13 0.1086 0.1088 450
C1–H14 0.1166 0.1088 -2012
C5–H15 0.1058 0.1075 1165
C6–H16 0.1155 0.1076 -2487
C8–H17 0.1240 0.1083 -2968
C9–H18 0.1056 0.1082 911
C9–H19 0.1050 0.1082 1133
N11–H20 0.1070 0.1004 -2485

CC[C@H]1CC[C@@H](C2CCC2)C1=O

Energy above the relaxed shape: 212.0 kJ/mol

30
positions, forces
C -0.1225 0.1808 -0.3369 -49 -36 -26
C -0.0128 0.1169 -0.2530 -36 -64 10
C -0.0269 0.1479 -0.1049 2801 -204 -503
C -0.1240 0.0747 -0.0293 -9265 4909 -1853
C -0.1095 0.0860 0.1136 1669 -1023 1728
C 0.0363 0.0393 0.1103 968 -110 1131
C 0.0486 -0.1126 0.1094 -13 -1 50
C 0.0138 -0.1891 0.2392 23 -8 11
C 0.1299 -0.2858 0.2069 -15 -10 1
C 0.1889 -0.1769 0.1146 14 -9 -1
C 0.0891 0.0943 -0.0216 1471 530 -228
O 0.2049 0.0931 -0.0562 167 -168 115
H -0.2209 0.1439 -0.3081 7 21 6
H -0.1226 0.2891 -0.3245 -3 16 1
H -0.1086 0.1593 -0.4428 19 5 21
H 0.0853 0.1508 -0.2861 17 31 17
H -0.0142 0.0084 -0.2662 11 15 2
H -0.0241 0.2568 -0.0909 -426 -164 217
H -0.1727 -0.0073 -0.0721 232 -1773 -424
H -0.2395 0.1539 -0.0497 2306 -1952 292
H -0.1729 0.0196 0.1721 -6 -22 -119
H -0.1161 0.1855 0.1579 -102 63 -451
H 0.0963 0.0782 0.1927 196 -58 2
H -0.0082 -0.1547 0.0259 24 -10 17
H 0.0367 -0.1279 0.3265 -1 6 5
H -0.0864 -0.2303 0.2496 -6 -4 -2
H 0.1910 -0.3210 0.2897 -4 11 -9
H 0.0949 -0.3716 0.1497 3 9 1
H 0.2584 -0.1124 0.1683 -5 7 1
H 0.2346 -0.2072 0.0208 3 -3 -13

Bond to hydrogen, length, relaxed length, force on H away from its neighbour:
C1–H13 0.1090 0.1090 -12
C1–H14 0.1090 0.1090 16
C1–H15 0.1090 0.1090 -19
C2–H16 0.1089 0.1089 20
C2–H17 0.1093 0.1093 -15
C3–H18 0.1098 0.1098 -146
C4–H19 0.1045 0.1093 1456
C4–H20 0.1415 0.1089 -3016
C5–H21 0.1089 0.1089 -47
C5–H22 0.1091 0.1091 -119
C6–H23 0.1091 0.1091 89
C7–H24 0.1094 0.1094 -22
C8–H25 0.1090 0.1090 7
C8–H26 0.1088 0.1088 7
C9–H27 0.1088 0.1088 -13
C9–H28 0.1089 0.1089 -9
C10–H29 0.1090 0.1090 1
C10–H30 0.1087 0.1087 13

CO[C@](O)(Br)CNC(C)=O

Energy above the relaxed shape: 422.4 kJ/mol

20
positions, forces
C -0.0777 -0.2710 0.1339 -5269 10496 -3391
O -0.0240 -0.1954 0.0075 143 -1824 3020
C -0.1025 -0.0959 -0.0317 2014 808 -4525
O -0.1571 -0.0169 0.0549 -1457 8 2922
Br -0.2418 -0.1858 -0.1549 -558 -18 71
C -0.0170 -0.0147 -0.1394 -19 -212 -1546
N 0.0882 0.0661 -0.0695 -2272 236 -523
C 0.0526 0.1869 -0.0079 14881 -5061 -628
C 0.1886 0.2602 0.0517 -10255 5099 2562
O -0.0524 0.2146 -0.0179 -13290 5622 338
H -0.0184 -0.3363 0.1541 6862 -7118 2183
H -0.0877 -0.1860 0.2072 31 -1376 -385
H -0.1705 -0.3048 0.0999 -1444 -684 -60
H -0.1538 0.0782 0.0390 231 -75 -744
H 0.0446 -0.0895 -0.2074 -1628 1388 1329
H -0.0979 0.0480 -0.2100 2449 -1288 1939
H 0.1778 0.0292 -0.0664 1545 -631 107
H 0.1534 0.2636 0.1659 1765 86 -2276
H 0.1794 0.3664 0.0019 424 -1840 1307
H 0.2626 0.2127 0.0180 5849 -3616 -1702

Bond to hydrogen, length, relaxed length, force on H away from its neighbour:
C1–H11 0.0905 0.1084 10121
C1–H12 0.1127 0.1086 -1291
C1–H13 0.1045 0.1089 1524
O4–H14 0.0965 0.0976 57
C6–H15 0.1184 0.1086 -2488
C6–H16 0.1243 0.1087 -3344
N7–H17 0.0970 0.1002 1671
C9–H18 0.1196 0.1088 -2691
C9–H19 0.1177 0.1086 -2247
C9–H20 0.0942 0.1087 7029

CC(=O)O[C@H]1C(=O)NC(=O)[C@H]1Br

Energy above the relaxed shape: 102.9 kJ/mol

18
positions, forces
C 0.1669 -0.0200 0.2642 2971 3828 2042
C 0.0983 -0.0626 0.1505 -2296 -1752 -2624
O 0.1081 -0.1729 0.1007 164 414 -63
O 0.0068 0.0279 0.1036 -53 -1152 -1174
C -0.0640 -0.0257 -0.0190 717 3196 3954
C -0.1772 0.0796 -0.0379 3429 -3749 -5577
O -0.2396 0.1356 0.0382 -3123 2878 3894
N -0.1890 0.0808 -0.1811 576 -582 -123
C -0.0869 0.0079 -0.2474 225 1091 -798
O -0.0751 -0.0072 -0.3677 -467 -1 1525
C 0.0165 -0.0308 -0.1392 1097 -1285 -2565
Br 0.1703 0.0930 -0.1571 -776 -292 301
H 0.1012 0.0185 0.3417 -79 -367 133
H 0.2296 0.0743 0.2392 -1077 -1155 57
H 0.2442 -0.0857 0.2983 -211 -777 278
H -0.1032 -0.1192 0.0073 -610 -1317 195
H -0.2616 0.1270 -0.2347 162 -59 255
H 0.0635 -0.1308 -0.1608 -651 1082 289

Bond to hydrogen, length, relaxed length, force on H away from its neighbour:
C1–H13 0.1087 0.1088 13
C1–H14 0.1160 0.1088 -1534
C1–H15 0.1070 0.1084 413
C5–H16 0.1047 0.1094 1453
N8–H17 0.1014 0.1008 -278
C11–H18 0.1126 0.1083 -1288

CS(=O)(=O)c1cc(C(N)=O)[nH]n1

Energy above the relaxed shape: 44.5 kJ/mol

19
positions, forces
C 0.0469 0.3083 0.1242 -520 240 -1946
S -0.0439 0.2414 -0.0163 1264 693 821
O -0.1816 0.2373 0.0189 -700 -280 32
O -0.0018 0.3135 -0.1323 33 -320 -120
C 0.0126 0.0734 -0.0200 -1411 1085 109
C -0.0724 -0.0363 -0.0222 1445 -2135 -677
C 0.0215 -0.1448 -0.0344 -580 2655 349
C 0.0147 -0.2883 -0.0425 -3582 -25 -84
N -0.1172 -0.3369 -0.0484 3339 -2757 43
O 0.1122 -0.3565 -0.0418 1474 -1223 -64
N 0.1445 -0.0857 -0.0330 10 -2277 84
N 0.1400 0.0432 -0.0223 1355 1216 -185
H 0.1506 0.2999 0.1052 992 -112 -289
H 0.0185 0.4118 0.1282 -216 388 159
H 0.0203 0.2539 0.2084 -585 -804 1576
H -0.1796 -0.0411 -0.0269 -14 157 156
H -0.1956 -0.2814 -0.0564 -1448 1186 -211
H -0.1240 -0.4401 -0.0623 -112 1560 219
H 0.2319 -0.1410 -0.0346 -745 754 26

Bond to hydrogen, length, relaxed length, force on H away from its neighbour:
C1–H13 0.1058 0.1086 1033
C1–H14 0.1074 0.1088 437
C1–H15 0.1037 0.1085 1851
C6–H16 0.1074 0.1075 0
N9–H17 0.0964 0.1002 1878
N9–H18 0.1044 0.1003 -1565
N11–H19 0.1034 0.1006 -1033

CC(C)C/C=N/O

Energy above the relaxed shape: 388.2 kJ/mol

18
positions, forces
C -0.0258 -0.1425 -0.0158 -2554 -4816 -6578
C 0.0212 -0.0215 -0.0818 1816 1390 -1884
C -0.0249 -0.0047 -0.2469 -1835 3775 4500
C -0.0180 0.0988 0.0128 1284 872 -3633
C 0.0461 0.0942 0.1484 2878 -459 -1855
N -0.0307 0.0725 0.2472 2782 479 1244
O 0.0676 0.0669 0.3660 -2387 -283 -857
H 0.0133 -0.2486 -0.1017 -888 2656 2117
H -0.1477 -0.1623 -0.0422 3164 658 1840
H 0.0300 -0.1742 0.0646 80 -442 2410
H 0.1367 -0.0156 -0.0920 -1595 -429 440
H 0.0041 -0.0857 -0.3068 383 -820 -663
H 0.0114 0.1003 -0.2735 138 -1661 -172
H -0.1382 0.0177 -0.2420 1440 -1013 -373
H 0.0135 0.1811 -0.0664 -504 -524 2431
H -0.1241 0.0981 0.0202 -870 233 253
H 0.1772 0.0886 0.1498 -3960 361 349
H -0.0037 0.0489 0.4288 628 21 430

Bond to hydrogen, length, relaxed length, force on H away from its neighbour:
C1–H8 0.1420 0.1089 -3510
C1–H9 0.1263 0.1092 -3542
C1–H10 0.1029 0.1090 2063
C2–H11 0.1161 0.1096 -1647
C3–H12 0.1048 0.1091 1118
C3–H13 0.1142 0.1090 -1443
C3–H14 0.1156 0.1092 -1623
C4–H15 0.1185 0.1094 -2123
C4–H16 0.1064 0.1091 884
C5–H17 0.1312 0.1088 -3968
O7–H18 0.0967 0.0959 -188

O=C(CCCl)[C@H](O)c1ccco1

Energy above the relaxed shape: 31.4 kJ/mol

21
positions, forces
O 0.0557 0.1997 0.1351 2 12 3
C 0.0459 0.0856 0.0961 0 -11 -4
C -0.0487 -0.0139 0.1587 7 -14 -7
C -0.0732 0.0152 0.3049 -20 -33 -3
Cl 0.0732 -0.0216 0.4005 9 4 9
C 0.1303 0.0403 -0.0231 52 -63 87
O 0.2028 0.1485 -0.0734 -22 -39 -20
C 0.0437 -0.0175 -0.1303 -430 1299 -1358
C -0.0105 0.0436 -0.2449 -596 -6965 2835
C -0.0868 -0.0702 -0.3030 470 1294 42
C -0.0713 -0.1784 -0.2232 19 381 -173
O 0.0085 -0.1484 -0.1168 86 555 -138
H -0.1430 -0.0063 0.1036 4 2 3
H -0.0119 -0.1154 0.1441 -7 11 4
H -0.0956 0.1201 0.3209 -3 12 3
H -0.1529 -0.0467 0.3447 12 12 -8
H 0.1969 -0.0388 0.0140 6 16 14
H 0.1865 0.2214 -0.0119 -7 15 18
H 0.0018 0.1364 -0.2768 489 3592 -1250
H -0.1435 -0.0660 -0.3942 -57 -103 -28
H -0.1069 -0.2796 -0.2279 -17 22 -29

Bond to hydrogen, length, relaxed length, force on H away from its neighbour:
C3–H13 0.1095 0.1095 -5
C3–H14 0.1089 0.1089 -13
C4–H15 0.1085 0.1085 13
C4–H16 0.1085 0.1085 -19
C6–H17 0.1099 0.1099 -3
O7–H18 0.0968 0.0968 24
C9–H19 0.0989 0.1075 3835
C10–H20 0.1075 0.1075 50
C11–H21 0.1074 0.1074 -14

NC[C@H](F)CC(F)F

Energy above the relaxed shape: 291.2 kJ/mol

16
positions, forces
N -0.0713 -0.1634 -0.1452 -679 1691 9938
C 0.0692 -0.1341 -0.0745 -4745 5387 -6035
C 0.0384 -0.0331 0.0331 3555 585 -868
F -0.0265 -0.0955 0.1352 -1191 -206 460
C -0.0258 0.0990 -0.0131 5592 192 4297
C -0.0362 0.1836 0.1234 2719 -775 -1041
F -0.0859 0.2978 0.0863 -2767 1831 105
F 0.0952 0.2301 0.1509 -264 -1544 725
H -0.1174 -0.2333 -0.0636 989 2353 -2750
H -0.0682 -0.2190 -0.2160 954 -4127 -5439
H 0.1187 -0.0855 -0.1696 -90 -702 2309
H 0.1122 -0.2151 -0.0442 2636 -4514 1817
H 0.1404 -0.0098 0.0768 -957 136 -370
H -0.1157 0.0809 -0.0403 -5843 -1030 -2164
H 0.0356 0.1495 -0.0936 -676 -374 1316
H -0.0807 0.1342 0.2221 765 1098 -2299

Bond to hydrogen, length, relaxed length, force on H away from its neighbour:
N1–H9 0.1169 0.1012 -3716
N1–H10 0.0901 0.1010 6855
C2–H11 0.1177 0.1090 -2193
C2–H12 0.0966 0.1095 5529
C3–H13 0.1134 0.1091 -976
C5–H14 0.0957 0.1088 6302
C5–H15 0.1131 0.1091 -1470
C6–H16 0.1190 0.1087 -2649